Reaction enthalpies from bond strengths, calculated (isolated molecules, 298.15 K, bond dissociation enthalpies in kJ/mol, machine-learned potential, ±1.9 kJ/mol)

CC(=O)CC(=O)CC(N)=O + ClCl → CC(=O)CCl + NC(=O)CC(=O)Cl: ΔH -97 kJ/mol
  broken: C-C in CC(=O)CC(=O)CC(N)=O 330, Cl-Cl in ClCl 242
  formed: C-Cl in CC(=O)CCl 319, C-Cl in NC(=O)CC(=O)Cl 350

CCC(O)Br + Br → OC(Br)CBr + C: ΔH 13 kJ/mol
  broken: C-C in CCC(O)Br 370, Br-H in Br 365
  formed: C-Br in OC(Br)CBr 284, C-H in C 438

C=CC(C)CCF + C → CC + C=CCCCF: ΔH 17 kJ/mol
  broken: C-C in C=CC(C)CCF 315, C-H in C 438
  formed: C-C in CC 377, C-H in C=CCCCF 359